Relaxed molecules: calculated positions (Å); atoms in no particular order

H1: at (-0.208, -1.308, 0.597)
H2: at (-0.672, 1.488, -0.581)
O3: at (2.493, -0.194, -0.213)
H4: at (-2.331, -1.145, -0.683)
O5: at (-2.106, 0.513, 0.629)
O6: at (2.112, 0.899, 0.670)
H7: at (-2.835, 0.484, -1.368)
C8: at (-2.215, -0.067, -0.675)
H9: at (1.357, -0.390, 2.096)
C10: at (-0.954, 0.506, -0.212)
C11: at (1.256, -0.521, -0.836)
H12: at (0.481, 1.149, 1.837)
H13: at (1.359, -1.543, -1.192)
H14: at (1.071, 0.151, -1.676)
C15: at (0.185, -0.352, 0.253)
C16: at (1.006, 0.328, 1.353)

Bonds of each atom but hydrogen, with their lengths:
O3: O6 1.456, C11 1.423
O5: C8 1.431, C10 1.426
O6: O3 1.456, C16 1.420
C8: H4 1.084, O5 1.431, H7 1.081, C10 1.460
C10: H2 1.086, O5 1.426, C8 1.460, C15 1.500
C11: O3 1.423, H13 1.087, H14 1.092, C15 1.537
C15: H1 1.089, C10 1.500, C11 1.537, C16 1.532
C16: O6 1.420, H9 1.091, H12 1.088, C15 1.532

SMILES: C1OOCC1[C@H]1CO1

Atoms in the order of the SMILES: C16, O6, O3, C11, C15, C10, C8, O5


H1: at (2.562, 1.333, -0.717)
C2: at (2.762, 0.619, 0.071)
O3: at (-1.260, 2.354, -0.501)
H4: at (1.052, -0.275, -1.703)
H5: at (-2.168, 2.472, -0.800)
C6: at (1.091, -0.986, -0.878)
O7: at (-1.021, 0.990, -0.933)
H8: at (-2.606, 0.978, 1.263)
C9: at (-2.195, 0.017, 0.962)
H10: at (2.340, -1.240, 0.924)
H11: at (1.374, -1.956, -1.293)
H12: at (-2.911, -0.488, 0.312)
H13: at (-0.150, 0.699, 0.894)
H14: at (3.493, 0.891, 0.817)
H15: at (-2.059, -0.587, 1.859)
H16: at (-0.264, -1.807, 0.595)
H17: at (-0.994, -1.543, -0.980)
C18: at (-0.872, 0.196, 0.247)
C19: at (2.125, -0.550, 0.113)
C20: at (-0.300, -1.118, -0.252)

Bonds of each atom but hydrogen, with their lengths:
C2: H1 1.082, H14 1.079, C19 1.332
O3: H5 0.963, O7 1.451
C6: H4 1.090, H11 1.092, C19 1.497, C20 1.531
O7: O3 1.451, C18 1.430
C9: H8 1.088, H12 1.091, H15 1.090, C18 1.514
C18: O7 1.430, C9 1.514, H13 1.092, C20 1.517
C19: C2 1.332, C6 1.497, H10 1.086
C20: C6 1.531, H16 1.092, H17 1.092, C18 1.517

Double bond: C2=C19

SMILES: C=CCC[C@H](C)OO

Atoms in the order of the SMILES: C2, C19, C6, C20, C18, C9, O7, O3